## Computed conformers (gas phase, atoms numbered as in the SMILES, hydrogens last, ±0.1 kcal/mol)

### C=CC[C@H]1CC(=O)OC1=O

conformer: shape | ΔE (kcal/mol)
1: C1-C2-C3-C4 115°; C2-C3-C4-C5 -58° | 0.00
2: C1-C2-C3-C4 -117°; C2-C3-C4-C5 69° | 0.40
3: C1-C2-C3-C4 5°; C2-C3-C4-C5 70° | 0.86
4: C1-C2-C3-C4 116°; C2-C3-C4-C5 66° | 0.97
5: C1-C2-C3-C4 -122°; C2-C3-C4-C5 178° | 1.58

18
C=CC[C@H]1CC(=O)OC1=O conformer 1, 0.00 kcal/mol
C 2.50 -0.73 0.30
C 1.22 -1.07 0.42
C 0.23 -0.36 1.30
C -0.89 0.31 0.50
C -0.46 1.33 -0.54
C -1.30 1.01 -1.75
O -1.44 1.63 -2.76
O -1.93 -0.21 -1.57
C -1.68 -0.71 -0.31
O -2.06 -1.78 0.03
H 2.90 0.11 0.86
H 3.17 -1.27 -0.34
H 0.84 -1.92 -0.14
H -0.22 -1.07 1.99
H 0.75 0.40 1.89
H -1.60 0.75 1.20
H 0.58 1.20 -0.82
H -0.61 2.37 -0.26

18
C=CC[C@H]1CC(=O)OC1=O conformer 2, 0.40 kcal/mol
C 1.69 -2.17 0.14
C 0.40 -1.90 -0.04
C -0.12 -0.75 -0.84
C -0.92 0.23 0.03
C -0.05 0.98 1.04
C 0.08 2.37 0.44
O 0.80 3.26 0.77
O -0.81 2.51 -0.60
C -1.48 1.32 -0.85
O -2.33 1.24 -1.68
H 2.02 -3.01 0.73
H 2.46 -1.55 -0.30
H -0.35 -2.55 0.41
H 0.72 -0.22 -1.31
H -0.77 -1.10 -1.64
H -1.75 -0.30 0.50
H 0.93 0.55 1.19
H -0.53 1.09 2.01

18
C=CC[C@H]1CC(=O)OC1=O conformer 3, 0.86 kcal/mol
C -1.76 -0.55 1.70
C -1.91 0.41 0.78
C -0.84 1.00 -0.08
C 0.53 0.34 0.07
C 0.65 -1.07 -0.50
C 1.92 -1.04 -1.32
O 2.49 -1.94 -1.85
O 2.37 0.26 -1.43
C 1.58 1.12 -0.70
O 1.76 2.30 -0.71
H -2.60 -0.89 2.28
H -0.80 -1.01 1.90
H -2.90 0.84 0.64
H -1.15 0.95 -1.12
H -0.73 2.07 0.15
H 0.84 0.37 1.11
H -0.18 -1.32 -1.16
H 0.73 -1.86 0.24

18
C=CC[C@H]1CC(=O)OC1=O conformer 4, 0.97 kcal/mol
C -2.47 -1.79 0.03
C -1.20 -1.47 0.27
C -0.31 -0.77 -0.71
C 0.12 0.60 -0.20
C 1.01 0.62 1.03
C 2.05 1.68 0.74
O 2.83 2.18 1.47
O 1.99 2.01 -0.60
C 0.95 1.35 -1.23
O 0.78 1.43 -2.40
H -3.08 -2.28 0.77
H -2.93 -1.57 -0.93
H -0.77 -1.71 1.24
H 0.58 -1.37 -0.90
H -0.83 -0.65 -1.66
H -0.77 1.22 -0.03
H 0.51 0.84 1.97
H 1.54 -0.33 1.15

### Cc1ccc(CCOc2ccccc2)cc1

1: C4-C5-C6-C7 -89°; C5-C6-C7-O8 -180°; C6-C7-O8-C9 180°; C7-O8-C9-C10 180° | 0.00
2: C4-C5-C6-C7 86°; C5-C6-C7-O8 -66°; C6-C7-O8-C9 177°; C7-O8-C9-C10 -178° | 0.38
3: C4-C5-C6-C7 -87°; C5-C6-C7-O8 66°; C6-C7-O8-C9 -177°; C7-O8-C9-C10 178° | 0.40
4: C4-C5-C6-C7 -82°; C5-C6-C7-O8 67°; C6-C7-O8-C9 -176°; C7-O8-C9-C10 -3° | 0.40
5: C4-C5-C6-C7 -94°; C5-C6-C7-O8 -179°; C6-C7-O8-C9 -79°; C7-O8-C9-C10 178° | 0.88

### O=C(O)c1cc(=O)c2ccccc2o1

1: O1-C2-O3-H15 0°; O1-C2-C4-C5 179° | 0.00
2: O1-C2-O3-H15 0°; O1-C2-C4-C5 0° | 0.06
3: O1-C2-O3-H15 -180°; O1-C2-C4-C5 0° | 1.55
4: O1-C2-O3-H15 171°; O1-C2-C4-C5 155° | 5.66